## Calculated proton affinities (gas phase, 298.15 K, ±0.02 eV)

### CC(=O)Nc1cc(P(C)C)no1

ion formed,atom,proton affinity (eV)
CC(=O)Nc1cc([PH+](C)C)no1,P,9.768
CC(=O)Nc1cc(P(C)C)[nH+]o1,N,9.450
CC(=[OH+])Nc1cc(P(C)C)no1,O,8.966

### C#CC1CCC(C#N)CC1

ion formed,atom,proton affinity (eV)
C#CC1CCC(C#[NH+])CC1,N,8.445

### NC(=O)C1C=CC=CC=C1

ion formed,atom,proton affinity (eV)
NC(=[OH+])C1C=CC=CC=C1,O,9.405

### CN(C)c1cnc(C=O)cn1

ion formed,atom,proton affinity (eV)
CN(C)c1cnc(C=[OH+])cn1,O,9.461
CN(C)c1cnc(C=O)c[nH+]1,N,9.428
C[NH+](C)c1cnc(C=O)cn1,N,9.079

### CS(=O)(=O)c1cccc2cc(Br)[nH]c12

ion formed,atom,proton affinity (eV)
CS(=O)(=[OH+])c1cccc2cc(Br)[nH]c12,O,8.542

### CC(C)c1cccc(C(=O)NCBr)c1

ion formed,atom,proton affinity (eV)
CC(C)c1cccc(C(=[OH+])NCBr)c1,O,9.214